Computed positions (Å) and forces (kcal/mol/Å, ±0.2), one bond to hydrogen stretched or pressed. Atoms in the order of the SMILES, hydrogens last

molecule	bond	relaxed length (Å)	length (Å)	force on H, away from its neighbour (kcal/mol/Å)	energy above the relaxed shape (kcal/mol)
CC(C)[C@@H]1C[C@H]1/C=C\C#N	C6–H21	1.082	0.995	88.7	3.5
FC(F)(F)c1ccc([C@H]2C=C[C@H](F)C=C2)cc1	C9–H20	1.096	1.205	-57.7	3.5
O=S(=O)(O)O/C=C\CC(F)(F)F	C8–H17	1.088	1.414	-106.4	23.4

CC(C)[C@@H]1C[C@H]1/C=C\C#N

atom	x (Å)	y (Å)	z (Å)	Fx (kcal/mol/Å)	Fy (kcal/mol/Å)	Fz (kcal/mol/Å)
C1	-2.099	-0.490	-0.459	-0.2	0.6	-0.1
C2	-1.272	0.778	-0.284	-0.4	-0.8	-0.1
C3	-2.104	1.898	0.329	0.8	0.6	-0.4
C4	-0.051	0.507	0.558	0.5	0.5	1.6
C5	1.189	1.312	0.367	-0.1	0.2	1.2
C6	1.156	-0.134	-0.093	6.0	12.4	83.5
C7	1.922	-1.125	0.657	0.3	-0.5	1.5
C8	2.489	-2.227	0.140	-0.5	1.1	0.3
C9	2.390	-2.542	-1.250	0.0	-0.2	-0.1
N10	2.305	-2.799	-2.377	0.0	0.2	0.0
H11	-1.510	-1.285	-0.916	0.1	-0.2	-0.1
H12	-2.969	-0.304	-1.087	0.0	-0.1	0.0
H13	-2.456	-0.847	0.509	0.1	-0.1	0.1
H14	-0.923	1.103	-1.269	0.0	0.1	-0.3
H15	-1.513	2.807	0.448	-0.2	-0.3	0.0
H16	-2.966	2.130	-0.295	-0.3	0.0	-0.1
H17	-2.471	1.604	1.312	-0.1	-0.2	0.4
H18	-0.259	0.180	1.571	0.0	0.2	-0.1
H19	1.801	1.542	1.226	-0.2	0.0	0.0
H20	1.186	2.064	-0.409	0.0	-0.1	-0.2
H21	1.090	-0.286	-1.074	-6.0	-13.1	-87.5
H22	2.034	-0.953	1.722	0.2	-0.2	0.3
H23	3.039	-2.919	0.759	0.0	-0.1	0.0

FC(F)(F)c1ccc([C@H]2C=C[C@H](F)C=C2)cc1

atom	x (Å)	y (Å)	z (Å)	Fx (kcal/mol/Å)	Fy (kcal/mol/Å)	Fz (kcal/mol/Å)
F1	3.649	3.178	-1.306	0.0	0.1	0.0
C2	2.383	3.246	-1.745	0.0	-0.4	0.6
F3	2.441	3.379	-3.074	0.1	0.2	-0.2
F4	1.865	4.377	-1.252	0.0	-0.1	-0.1
C5	1.591	2.040	-1.336	0.0	0.7	0.0
C6	1.567	0.921	-2.157	-0.1	0.0	-0.1
C7	0.867	-0.211	-1.754	0.5	0.9	0.4
C8	0.193	-0.233	-0.536	0.1	-2.7	-3.1
C9	-0.578	-1.463	-0.094	4.9	-34.5	-36.0
C10	0.002	-2.035	1.165	0.3	-1.2	-2.3
C11	-0.694	-2.217	2.286	-0.4	0.2	0.1
C12	-2.138	-1.868	2.414	0.0	-0.4	0.1
F13	-2.843	-3.024	2.793	0.0	0.2	0.0
C14	-2.739	-1.339	1.157	0.1	-0.3	0.4
C15	-2.041	-1.159	0.037	1.4	-1.3	-2.1
C16	0.227	0.899	0.279	-0.3	-0.4	0.4
C17	0.923	2.033	-0.115	0.1	-0.8	-0.5
H18	2.084	0.935	-3.105	-0.1	-0.1	0.2
H19	0.843	-1.082	-2.394	-0.1	0.0	0.2
H20	-0.449	-2.284	-0.967	-6.3	39.0	42.0
H21	1.053	-2.297	1.135	-0.3	0.1	0.0
H22	-0.224	-2.639	3.165	0.1	0.0	-0.1
H23	-2.290	-1.166	3.237	0.1	0.2	-0.1
H24	-3.794	-1.105	1.191	-0.1	0.1	0.0
H25	-2.529	-0.760	-0.844	0.1	-0.1	0.1
H26	-0.299	0.888	1.224	0.1	0.3	0.1
H27	0.943	2.909	0.516	-0.1	0.2	0.2

O=S(=O)(O)O/C=C\CC(F)(F)F

atom	x (Å)	y (Å)	z (Å)	Fx (kcal/mol/Å)	Fy (kcal/mol/Å)	Fz (kcal/mol/Å)
O1	2.925	-0.867	-1.694	0.8	0.3	-0.9
S2	2.064	-1.391	-0.710	-0.8	-0.3	1.5
O3	1.950	-2.767	-0.430	0.0	0.6	-0.3
O4	2.394	-0.589	0.598	0.1	-0.2	-0.4
O5	0.575	-0.923	-0.999	0.8	0.8	-0.8
C6	0.377	0.421	-1.305	2.3	-1.5	0.0
C7	-0.707	1.033	-0.851	-1.9	-7.3	1.6
C8	-1.725	0.371	0.026	-0.3	-84.2	-15.4
C9	-1.452	0.608	1.490	0.8	-10.8	0.2
F10	-1.382	1.908	1.785	-0.6	0.3	-1.6
F11	-2.406	0.072	2.252	-0.4	1.1	0.6
F12	-0.287	0.056	1.876	0.6	1.0	0.5
H13	1.847	-0.913	1.327	-0.2	-0.1	0.0
H14	1.135	0.864	-1.934	-0.3	0.0	0.1
H15	-0.849	2.066	-1.132	-1.1	0.3	-0.1
H16	-2.722	0.757	-0.175	-0.6	-5.4	-1.0
H17	-1.740	-1.029	-0.170	0.6	105.2	16.1